Geometry of CN(C)/C=C/C=C\C=C/C(=O)O, C9H13NO2, computed (gas phase, Å, at the energy minimum):

25
CN(C)/C=C/C=C\C=C/C(=O)O C9H13NO2
C 0.1147 -0.2712 -2.3230
O -0.1617 -1.0370 -5.8424
C -0.1941 0.1531 0.6711
H -0.9322 0.2825 4.5007
H 0.5026 1.1849 4.9955
O -1.7626 -1.4419 -4.3313
C 0.1292 0.4254 4.3114
C 1.6731 1.2120 2.5851
H 1.2619 -0.1572 -4.0858
H 2.2775 0.3263 2.3541
H -0.8558 -1.4270 -6.3877
H 2.1341 1.7443 3.4134
N 0.3181 0.8680 2.9455
H -2.1277 -0.6509 0.2283
C 0.3197 -0.4494 -3.6469
H 1.6694 1.8650 1.7144
H 0.6494 -0.5166 4.5175
C -1.1817 -0.3798 -0.2291
C -1.0682 -0.5870 -1.5661
H -1.9024 -1.0098 -2.1026
H 0.7766 0.4373 0.2920
H 0.9427 0.1646 -1.7768
C -0.4786 0.3029 1.9875
C -0.6568 -1.0217 -4.5797
H -1.4474 -0.0168 2.3550

Rotational constants (GHz): 3.622, 0.255, 0.240